## Conformers (computed, isolated molecules, atoms numbered as in the SMILES, hydrogens last, ±0.1 kcal/mol)

### CC(C)c1cc(C=O)[nH]n1

conformer: shape | ΔE (kcal/mol)
1: C1-C2-C4-C5 62°; C5-C6-C7-O8 180° | 0.00
2: C1-C2-C4-C5 118°; C5-C6-C7-O8 -180° | 0.20
3: C1-C2-C4-C5 -61°; C5-C6-C7-O8 0° | 2.72
4: C1-C2-C4-C5 -119°; C5-C6-C7-O8 0° | 2.93

### CC(C)c1cc(C=O)n[nH]1

1: C1-C2-C4-C5 -62°; C5-C6-C7-O8 0° | 0.00
2: C1-C2-C4-C5 117°; C5-C6-C7-O8 0° | 0.05
3: C1-C2-C4-C5 62°; C5-C6-C7-O8 -180° | 3.81
4: C1-C2-C4-C5 117°; C5-C6-C7-O8 -180° | 3.88

### CC(C)c1cc(O)[nH]n1

1: C1-C2-C4-C5 62°; C5-C6-O7-H18 2° | 0.00
2: C1-C2-C4-C5 117°; C5-C6-O7-H18 0° | 0.55
3: C1-C2-C4-C5 62°; C5-C6-O7-H18 -177° | 2.71
4: C1-C2-C4-C5 119°; C5-C6-O7-H18 179° | 3.27